**Bond strengths of CC(=O)Oc1cccc([N+](=O)[O-])c1N, calculated (isolated molecules, 298.15 K, ±0.6 kcal/mol)**

bond: radicals formed, bond dissociation enthalpy (kcal/mol)
C-O: C[C]=O + Nc1c([O])cccc1[N+](=O)[O-], 66.2
C-N: CC(=O)Oc1ccc[c]c1N + O=[N+][O-], 74.8
C-C: [CH3] + Nc1c(O[C]=O)cccc1[N+](=O)[O-], 94.0
N-H: CC(=O)Oc1cccc([N+](=O)[O-])c1[NH] + [H], 96.2
C-H: [CH2]C(=O)Oc1cccc([N+](=O)[O-])c1N + [H], 98.5
C-O: CC([O])=O + Nc1[c]cccc1[N+](=O)[O-], 100.5
C-N: CC(=O)Oc1[c]c([N+](=O)[O-])ccc1 + [NH2], 109.9
C-H: CC(=O)Oc1[c]ccc([N+](=O)[O-])c1N + [H], 113.8
C-H: CC(=O)Oc1c[c]cc([N+](=O)[O-])c1N + [H], 114.8
C-H: CC(=O)Oc1cc[c]c([N+](=O)[O-])c1N + [H], 115.1